Electron affinities of radicals, calculated (gas phase, 298.15 K, ±0.03 eV):

radical                        anion                           electron affinity (eV)
[CH2]C(=O)NCC(=O)C=CCc1ccccc1  [CH2-]C(=O)NCC(=O)C=CCc1ccccc1  1.826
NC1C[C](Cc2ccccc2)C(=O)O1      NC1C[C-](Cc2ccccc2)C(=O)O1      1.873
[C]#CN1CCN(OC)CC1              [C-]#CN1CCN(OC)CC1              2.097
COC(=O)[CH]CC(Cl)c1ccc(F)cc1   COC(=O)[CH-]CC(Cl)c1ccc(F)cc1   2.152
CC(=O)N[CH]C(=O)C=CCc1ccccc1   CC(=O)N[CH-]C(=O)C=CCc1ccccc1   2.183
[NH]c1cccnc1C(F)(F)F           [NH-]c1cccnc1C(F)(F)F           2.366
CC(=O)[N]CC(=O)C=CCc1ccccc1    CC(=O)[N-]CC(=O)C=CCc1ccccc1    3.076
[O]c1cnccc1[N+](=O)[O-]        O=[N+]([O-])c1ccncc1[O-]        3.462